Reaction enthalpies from bond strengths, computed (isolated molecules, 298.15 K, bond dissociation enthalpies in kJ/mol, from a machine-learned potential, ±2 kJ/mol):

C=CCC(=O)CC(C)(C)C + bromine, BrBr -> C=CCC(=O)CBr + CC(C)(C)Br
Broken: C-C in C=CCC(=O)CC(C)(C)C 337.0, Br-Br in bromine, BrBr 192.5
Formed: C-Br in C=CCC(=O)CBr 262.1, C-Br in CC(C)(C)Br 297.3
ΔH = 529.5 - 559.4 = -29.9 kJ/mol

CCC1CC(N(C)C)CO1 + chloromethane, CCl -> CCCC1CC(N(C)C)CO1 + hydrogen chloride, Cl
Broken: C-H in CCC1CC(N(C)C)CO1 425.9, C-Cl in chloromethane, CCl 349.7
Formed: C-C in CCCC1CC(N(C)C)CO1 374.6, H-Cl in hydrogen chloride, Cl 431.1
ΔH = 775.6 - 805.7 = -30.1 kJ/mol